Bond strengths of COCC(O)(Cc1ccc(C#N)cc1)OC (calculated, isolated molecules, 298.15 K, machine-learned potential, ±0.6 kcal/mol)

| bond | radicals formed | bond dissociation enthalpy (kcal/mol) |
| --- | --- | --- |
| C-C | COC[C](O)OC + [CH2]c1ccc(C#N)cc1 | 74.9 |
| C-O | COCC([O])(O)Cc1ccc(C#N)cc1 + [CH3] | 82.2 |
| C-O | [CH3] + COC(O)(C[O])Cc1ccc(C#N)cc1 | 83.5 |
| C-C | [CH2]OC + CO[C](O)Cc1ccc(C#N)cc1 | 85.0 |
| C-O | C[O] + [CH2]C(O)(Cc1ccc(C#N)cc1)OC | 86.9 |
| C-O | COC[C](O)Cc1ccc(C#N)cc1 + C[O] | 88.0 |
| C-H | COCC(O)([CH]c1ccc(C#N)cc1)OC + [H] | 88.4 |
| C-H | CO[CH]C(O)(Cc1ccc(C#N)cc1)OC + [H] | 95.5 |
| C-H | [CH2]OCC(O)(Cc1ccc(C#N)cc1)OC + [H] | 96.6 |
| C-H | [CH2]OC(O)(COC)Cc1ccc(C#N)cc1 + [H] | 97.0 |
| C-O | COC[C](Cc1ccc(C#N)cc1)OC + [OH] | 100.6 |
| O-H | COCC([O])(Cc1ccc(C#N)cc1)OC + [H] | 103.8 |
| C-C | [CH2]C(O)(COC)OC + N#Cc1cc[c]cc1 | 104.7 |
| C-H | COCC(O)(Cc1[c]cc(C#N)cc1)OC + [H] | 113.2 |
| C-H | COCC(O)(Cc1c[c]c(C#N)cc1)OC + [H] | 114.4 |
| C-C | COCC(O)(Cc1cc[c]cc1)OC + [C]#N | 134.2 |